Geometry and vibrations (computed, gas phase, Å, at the energy minimum):

CSc1cnccc1N(C)C, C8H12N2S:

23
CSc1cnccc1N(C)C
C 0.2981 0.4262 -0.2009
H -1.3751 0.2003 1.7979
H 2.3801 0.9897 -0.3372
C -1.9922 -1.9272 -0.4919
H 2.3473 0.1040 1.7272
C -0.9389 0.6001 -0.8636
C -0.9818 1.4449 -1.9733
H -1.6390 -2.1865 -1.4865
C -0.3580 -0.0379 2.0883
H 0.0781 0.8224 2.6100
H 2.3406 -1.1293 0.4454
C 1.3964 1.0824 -0.7696
S -2.4614 -0.1849 -0.4305
H 1.7412 -1.5233 2.0591
H 2.0826 2.4117 -2.2998
H -1.9295 1.5697 -2.4823
N 0.4380 -0.3989 0.9195
N 0.0583 2.1047 -2.4838
C 1.7933 -0.7432 1.3022
H -1.2285 -2.1496 0.2479
H -0.3797 -0.8836 2.7743
H -2.8983 -2.4871 -0.2720
C 1.2283 1.8954 -1.8802

Vibrational wavenumbers, cm⁻¹: 49, 84, 114, 132, 149, 189, 234, 261, 294, 312, 335, 369, 417, 463, 522, 561, 595, 707, 730, 770, 792, 841, 948, 976, 982, 992, 996, 1065, 1081, 1123, 1131, 1174, 1188, 1208, 1233, 1275, 1322, 1348, 1376, 1426, 1446, 1466, 1473, 1495, 1499, 1503, 1512, 1518, 1536, 1579, 1620, 2974, 2986, 3051, 3087, 3088, 3135, 3146, 3152, 3162, 3171, 3173, 3223
Zero-point energy: 119.7 kcal/mol
Entropy at 298.15 K (vibrations below 60 cm^-1 counted as 60): 440.6 J/(mol K)
Rotational constants (GHz): 1.138, 1.004, 0.608

CSc1cnccc1NC(C)=O, C8H10N2OS:

22
CSc1cnccc1NC(C)=O
C -0.9315 2.4037 1.6145
O -0.7871 -1.7749 2.2190
H -1.4837 -3.6173 0.0874
H 2.2882 -0.1881 -1.1921
C -0.3113 2.6618 -0.5475
C -0.4889 -3.3302 0.4265
H -1.2203 2.8723 2.5463
H -1.0873 0.4087 2.4044
H -0.2055 -1.1899 -0.8297
H 2.5327 0.1106 -2.9263
N -0.6728 3.2339 0.6007
H -0.1682 -4.0332 1.1878
C -0.8591 1.0192 1.5483
S 0.3155 0.6628 -2.3114
C -0.5660 -1.9544 1.0404
N -0.3861 -0.9363 0.1314
C -0.1883 1.2892 -0.7373
H 0.1883 -3.3684 -0.4245
C 2.0940 0.5007 -2.0107
C -0.4821 0.4333 0.3401
H 2.5221 1.4739 -1.7879
H -0.1024 3.3227 -1.3796

Vibrational wavenumbers, cm⁻¹: 37, 45, 70, 75, 113, 148, 173, 210, 247, 301, 332, 396, 449, 464, 548, 567, 601, 678, 694, 718, 748, 764, 864, 871, 956, 976, 979, 995, 1008, 1020, 1055, 1058, 1124, 1200, 1243, 1263, 1294, 1340, 1355, 1405, 1431, 1471, 1474, 1486, 1491, 1497, 1548, 1618, 1625, 1771, 3049, 3055, 3130, 3144, 3152, 3170, 3174, 3180, 3260, 3546
Zero-point energy: 108.2 kcal/mol
Entropy at 298.15 K (vibrations below 60 cm^-1 counted as 60): 466.7 J/(mol K)
Rotational constants (GHz): 1.030, 0.692, 0.443

Cc1ccncc1C(C)C, C9H13N:

23
Cc1ccncc1C(C)C
H 1.5648 -1.8475 0.2778
H 2.3596 0.5997 1.4035
C 1.5294 0.1820 1.9717
H -0.0118 1.3983 1.1585
C -0.4562 0.3980 -1.2341
C -1.2810 1.6355 -1.0237
H 1.4732 0.6997 2.9291
H -0.7265 -1.4078 2.0989
H -0.6586 2.4764 -0.7167
H -1.8821 -0.2242 1.4938
H -1.7922 1.9117 -1.9433
H 0.4531 -1.7874 -3.6615
C -0.3775 -0.1842 -2.4953
N 1.0732 -1.9175 -1.7058
H -0.9110 0.2498 -3.3302
C 0.3876 -1.3267 -2.6842
C 0.2093 0.3311 1.2204
H -2.0324 1.4876 -0.2483
C 0.9967 -1.3509 -0.4985
H -1.0094 0.0858 2.9998
H 1.7539 -0.8635 2.1811
C 0.2619 -0.2060 -0.1926
C -0.9239 -0.3398 1.9996

Vibrational wavenumbers, cm⁻¹: 38, 117, 161, 196, 208, 254, 270, 290, 328, 382, 460, 491, 506, 578, 612, 750, 756, 830, 841, 915, 932, 947, 975, 991, 1010, 1059, 1067, 1102, 1136, 1157, 1208, 1230, 1261, 1273, 1336, 1346, 1381, 1403, 1417, 1424, 1447, 1491, 1494, 1498, 1501, 1511, 1519, 1532, 1609, 1644, 3030, 3038, 3040, 3051, 3105, 3107, 3112, 3113, 3119, 3130, 3169, 3175, 3189
Zero-point energy: 126.2 kcal/mol
Entropy at 298.15 K (vibrations below 60 cm^-1 counted as 60): 405.1 J/(mol K)
Rotational constants (GHz): 2.012, 1.123, 0.830

Cc1ccncc1C(N)=O, C7H8N2O:

18
Cc1ccncc1C(N)=O
N -0.1858 -0.8718 -2.3327
H 2.3336 -0.5264 1.7325
H -1.8499 2.2025 -0.6883
C -0.8881 -0.1740 -1.4393
C -1.3604 0.8521 0.7948
H 1.5668 -1.8960 -2.6481
C 1.2881 -0.2293 1.6885
H 2.4566 -1.5526 -0.3698
C 0.9932 -1.3383 -1.9192
H 0.7165 -0.8199 2.4008
H -1.8548 0.1807 -1.7752
H -2.6427 2.4180 0.8271
C 0.7567 -0.4279 0.3009
N -2.0973 1.8407 0.2126
H 1.1971 0.8076 2.0045
C 1.4918 -1.1442 -0.6376
O -1.4465 0.5949 1.9810
C -0.4749 0.0840 -0.1325

Vibrational wavenumbers, cm⁻¹: 61, 128, 153, 212, 214, 319, 334, 373, 404, 475, 523, 562, 579, 647, 732, 750, 784, 843, 854, 962, 1003, 1017, 1062, 1080, 1096, 1151, 1205, 1254, 1264, 1327, 1384, 1422, 1438, 1482, 1490, 1530, 1608, 1626, 1639, 1756, 3056, 3133, 3140, 3168, 3175, 3195, 3602, 3738
Zero-point energy: 90.0 kcal/mol
Entropy at 298.15 K (vibrations below 60 cm^-1 counted as 60): 390.1 J/(mol K)
Rotational constants (GHz): 2.243, 1.210, 0.822

Cc1ccncc1Cc1ccccc1, C13H13N:

27
Cc1ccncc1Cc1ccccc1
H 1.1122 -0.6689 2.9680
C -0.4764 -1.1620 0.8409
C -1.3534 -0.0632 0.2795
H -2.6018 -1.3997 -0.8386
H -1.7394 3.3092 0.3672
C -2.4166 -0.3675 -0.5681
H -0.6513 -2.0761 0.2697
H 0.3304 -0.1947 -1.9069
H 0.5782 -1.9201 -1.7176
C 1.6563 -0.5816 2.0335
C -2.9932 1.9650 -0.7425
C -3.2329 0.6376 -1.0772
C 3.0609 -0.3663 -0.2525
H -3.6214 2.7489 -1.1409
C 0.9890 -0.8217 0.8356
H -0.2910 1.5247 1.2570
C 1.0832 -0.9537 -1.6921
H -4.0491 0.3843 -1.7391
C 3.6241 -0.1401 0.9978
C -1.1210 1.2721 0.6098
C 1.7186 -0.7123 -0.3559
H 1.8299 -0.9362 -2.4827
H 3.6693 -0.2723 -1.1421
H 4.6676 0.1342 1.0850
C -1.9352 2.2789 0.1046
H -0.7810 -1.3744 1.8682
N 2.9443 -0.2442 2.1392

Vibrational wavenumbers, cm⁻¹: 27, 39, 64, 132, 167, 204, 253, 288, 320, 398, 410, 433, 470, 520, 523, 598, 628, 658, 710, 742, 749, 783, 817, 847, 860, 867, 912, 948, 957, 989, 993, 1006, 1011, 1019, 1050, 1060, 1086, 1101, 1171, 1175, 1201, 1210, 1221, 1223, 1267, 1272, 1303, 1338, 1352, 1371, 1417, 1444, 1479, 1488, 1491, 1497, 1529, 1532, 1611, 1632, 1645, 1653, 3033, 3038, 3074, 3102, 3131, 3148, 3167, 3169, 3174, 3186, 3188, 3195, 3207
Zero-point energy: 141.5 kcal/mol
Entropy at 298.15 K (vibrations below 60 cm^-1 counted as 60): 450.0 J/(mol K)
Rotational constants (GHz): 1.548, 0.419, 0.396

Cc1ccncc1F, C6H6FN:

14
Cc1ccncc1F
C -0.1659 -1.0396 -0.6417
H -0.9473 -1.6812 -1.0251
H -2.6084 -0.1876 -0.0632
C 1.8876 0.4825 0.2622
H 1.4298 -2.2477 -1.4222
C -1.9053 0.5229 0.3634
H 2.7031 1.0940 0.6241
H -2.1088 1.5094 -0.0503
C 0.5811 0.8560 0.5169
H -2.0764 0.5830 1.4372
F 0.3499 1.9814 1.2138
N 2.1894 -0.6202 -0.4254
C 1.1685 -1.3584 -0.8648
C -0.4974 0.1058 0.0749

Vibrational wavenumbers, cm⁻¹: 92, 179, 265, 268, 425, 444, 533, 566, 599, 735, 774, 844, 859, 932, 986, 1007, 1066, 1083, 1194, 1226, 1265, 1286, 1320, 1422, 1448, 1490, 1496, 1533, 1620, 1657, 3051, 3120, 3143, 3179, 3190, 3198
Zero-point energy: 67.9 kcal/mol
Entropy at 298.15 K (vibrations below 60 cm^-1 counted as 60): 342.6 J/(mol K)
Rotational constants (GHz): 3.337, 2.221, 1.345